Isomers of C8H12N2O2 (computed, gas phase, 298.15 K, from a machine-learned potential, ±0.9 kJ/mol)

isomer: ΔH relative to the lowest isomer listed (kJ/mol)
COC(=O)CN(C)/C=C/CC#N: 0
COC(=O)CN(C)/C=C\CC#N: 17